# Electron affinities of radicals (computed, isolated molecules, 298.15 K, ±2 kJ/mol)

radical: anion, electron affinity (kJ/mol)
O=[N+]([O-])CNS(=O)(=O)[CH]O: O=[N+]([O-])CNS(=O)(=O)[CH-]O, 197
O=S(=O)([CH]c1ccccc1)NCc1ccccc1: O=S(=O)([CH-]c1ccccc1)NCc1ccccc1, 224
O=[N+]([O-])CNS(=O)(=O)[CH]c1ccccc1: O=[N+]([O-])CNS(=O)(=O)[CH-]c1ccccc1, 247
O=[N+]([O-])CNS(=O)(=O)[CH]CO: O=[N+]([O-])CNS(=O)(=O)[CH-]CO, 265
[O]CCS(=O)(=O)NC[N+](=O)[O-]: O=[N+]([O-])CNS(=O)(=O)CC[O-], 292
O=S(=O)(Cc1ccccc1)[N]Cc1ccccc1: O=S(=O)(Cc1ccccc1)[N-]Cc1ccccc1, 309
[O]CS(=O)(=O)NC[N+](=O)[O-]: O=[N+]([O-])CNS(=O)(=O)C[O-], 344
O=[N+]([O-])C[N]S(=O)(=O)Cc1ccccc1: O=[N+]([O-])C[N-]S(=O)(=O)Cc1ccccc1, 386
O=[N+]([O-])C[N]S(=O)(=O)CO: O=[N+]([O-])C[N-]S(=O)(=O)CO, 400
O=[N+]([O-])C[N]S(=O)(=O)CCO: O=[N+]([O-])C[N-]S(=O)(=O)CCO, 404